Conformers of C=C(/C=C\Cc1ccccc1)OC (computed, isolated molecules, atoms numbered as in the SMILES, hydrogens last, ±0.1 kcal/mol)

| conformer | shape | relative energy (kcal/mol) |
| --- | --- | --- |
| 1 | C1-C2-C3-C4 -175°; C3-C4-C5-C6 -105°; C4-C5-C6-C7 -119°; C1-C2-O12-C13 0° | 0.00 |
| 2 | C1-C2-C3-C4 -176°; C3-C4-C5-C6 -106°; C4-C5-C6-C7 -106°; C1-C2-O12-C13 0° | 0.00 |
| 3 | C1-C2-C3-C4 41°; C3-C4-C5-C6 -106°; C4-C5-C6-C7 -154°; C1-C2-O12-C13 1° | 0.75 |
| 4 | C1-C2-C3-C4 -180°; C3-C4-C5-C6 89°; C4-C5-C6-C7 -126°; C1-C2-O12-C13 2° | 1.13 |
| 5 | C1-C2-C3-C4 -48°; C3-C4-C5-C6 -122°; C4-C5-C6-C7 70°; C1-C2-O12-C13 -1° | 1.18 |